Conformers of C=C/C=C\OC(F)(F)F (calculated, isolated molecules, atoms numbered as in the SMILES, hydrogens last, from a machine-learned potential, ±0.4 kJ/mol)

| conformer | shape | ΔE (kJ/mol) |
| --- | --- | --- |
| 1 | C1-C2-C3-C4 180°; C3-C4-O5-C6 -179°; C4-O5-C6-F7 180° | 0.0 |
| 2 | C1-C2-C3-C4 3°; C3-C4-O5-C6 180°; C4-O5-C6-F7 60° | 10.8 |
| 3 | C1-C2-C3-C4 180°; C3-C4-O5-C6 0°; C4-O5-C6-F7 61° | 22.1 |